A distorted molecule: calculated positions (Å) and forces (eV/Å, ±0.009); atoms in the order of the SMILES, hydrogens last

**O=[N+]([O-])C/C(O)=C/c1ccco1**

Energy above the relaxed shape: 0.563 eV

atom x y z Fx Fy Fz
O1 2.607 0.262 2.163 0.324 3.271 -2.079
N2 2.796 1.435 1.544 -2.562 -8.210 2.374
O3 3.465 2.249 2.009 2.354 3.887 0.850
C4 2.128 1.518 0.251 0.058 0.895 -0.876
C5 0.773 0.914 0.215 -0.065 -0.086 0.264
O6 -0.082 1.586 1.018 0.015 0.016 -0.035
C7 0.474 -0.153 -0.546 0.089 0.082 -0.015
C8 -0.816 -0.782 -0.648 0.000 -0.006 -0.010
C9 -1.264 -1.851 -1.364 0.002 0.021 0.008
C10 -2.648 -2.008 -1.044 -0.017 -0.028 -0.010
C11 -2.949 -1.030 -0.159 -0.010 -0.026 -0.015
O12 -1.847 -0.268 0.098 0.018 0.028 0.009
H13 2.102 2.592 0.094 -0.200 0.116 -0.473
H14 2.796 1.044 -0.463 -0.021 0.033 -0.020
H15 -0.943 1.150 0.997 0.017 -0.002 0.005
H16 1.267 -0.599 -1.127 -0.005 -0.011 0.011
H17 -0.673 -2.450 -2.033 0.000 -0.005 -0.003
H18 -3.326 -2.753 -1.420 0.009 0.018 0.007
H19 -3.846 -0.748 0.359 -0.008 0.006 0.007